## Calculated geometry (gas phase, Å, at the energy minimum)

27
C13H13N
H 0.9367 1.7709 1.4124
H -1.1262 1.8151 1.9256
C -3.7916 1.3116 0.1393
H 2.1428 -2.2943 -0.9650
C 1.1166 0.7004 1.3084
C 2.1255 -1.2333 -0.7096
H 3.8917 -1.2002 0.5229
C -1.4871 -0.8804 -1.7849
H 2.4251 -1.6584 1.3779
H 3.1717 0.6977 1.9381
C 0.2201 0.1397 0.2290
H -4.0364 0.0802 -1.5856
C -0.1755 -1.2529 -1.7135
H -4.8182 1.6506 0.1597
C -1.7353 1.4136 1.1263
H -2.1370 -1.2705 -2.5565
H 2.6690 -0.7167 -1.5070
C -3.3567 0.4438 -0.8268
C 0.6942 -0.7545 -0.7072
H 0.2254 -1.9532 -2.4360
C -1.1561 0.5269 0.1809
C -2.0093 0.0224 -0.8270
C 2.5966 0.4553 1.0445
H 2.9415 1.1218 0.2494
C 2.8273 -0.9848 0.6163
N -2.9930 1.7997 1.1221
H 0.8385 0.2495 2.2664

Structure: c1cc2ccc3c(c2cn1)CCCC3

7
C2H4O
H -0.6340 -1.5253 0.0800
H 0.5080 1.3550 0.1308
C 0.2881 0.4297 -0.3926
C -0.3750 -0.5486 0.5269
O -0.6294 -0.3278 1.6854
H 1.2063 -0.0078 -0.7858
H -0.3639 0.6247 -1.2447

Structure: acetaldehyde (CC=O)

44
C17H24N2O
H -0.8176 -2.3114 -2.4484
C 1.7202 -1.9487 -0.3322
H -2.1886 1.2681 1.5557
C 0.9940 -0.3992 1.5327
H 0.5332 3.1909 0.9288
C -2.7620 2.9993 1.9950
H -4.3930 5.6429 2.8992
H 1.3677 -4.8581 -0.7486
H 3.0043 -0.6507 0.8163
H -0.1132 -2.5535 -4.0262
C -1.4939 3.5292 1.6473
N -0.5363 1.4234 1.0186
C 0.5899 -2.9610 -0.0964
C -1.3112 4.9012 1.7756
O -3.0100 1.6972 1.8965
C 0.5762 -4.1632 -1.0384
H 0.2870 -4.6448 -3.1053
H 2.3957 -2.0278 1.7202
H 2.2529 -0.2024 -1.4139
H -0.3653 -4.6946 -0.8847
C 0.1287 -2.4968 -2.9636
H 2.0485 -1.6208 -3.2310
H -0.6945 -0.5183 -0.7131
C -3.5511 5.0642 2.5412
H 0.7387 -0.4686 -3.3513
C -2.3530 5.6945 2.2291
C 0.7311 -3.8335 -2.5267
C 0.5978 0.6676 0.5184
C 1.0970 -1.3277 -2.7775
H 0.6630 -3.3377 0.9272
H -0.3756 -2.4567 -0.1499
C 0.2363 0.0418 -0.8259
H 1.7912 -3.8232 -2.7925
H -0.3528 5.3341 1.5172
C -0.4099 2.6862 1.1656
C 2.1190 -1.2714 0.9835
H 0.0354 0.8381 -1.5465
N -3.7628 3.7513 2.4325
H 1.4556 1.3403 0.3668
H 2.5937 -2.4921 -0.7089
C 1.3667 -0.8464 -1.3495
H 0.1154 -1.0068 1.7616
H -2.2479 6.7628 2.3380
H 1.2994 0.0822 2.4631

Structure: Oc1ncccc1/C=N/[C@H]1CC[C@H]2CCCCC[C@H]2C1

44
C17H24N2O
C 2.0426 -1.0010 -1.6542
C 1.5566 0.5610 0.4902
C 1.4820 0.3818 -2.0331
H 0.7180 -2.1840 2.8993
H 0.7572 -0.4613 -3.8743
C -0.1567 -1.6870 2.4662
C -0.0163 1.5234 -3.8168
O -2.6342 -0.4901 1.6289
C 1.2260 -0.9157 0.7239
H 2.6414 0.6803 0.4242
H 1.4473 -2.7169 -0.4560
N -3.7645 -1.3335 3.3855
H 1.2280 1.1413 1.3546
H 1.5962 3.3029 -2.8014
H 2.1162 -1.6225 -2.5478
C 1.0608 2.6211 -0.8219
H 0.8155 1.8708 -4.4378
H -2.7510 -3.2731 5.9509
C -1.4132 -1.8313 3.1878
C -0.4455 2.6852 -2.9223
H 2.0871 2.8829 -0.5462
N -0.0658 -1.0144 1.3844
C 0.4028 0.2367 -3.1112
H 1.9989 -1.3603 1.3636
H 0.5049 4.3536 -1.9405
H 3.0570 -0.9047 -1.2600
H -4.7393 -2.1240 5.0033
H 0.4221 3.0284 -0.0337
H -0.8862 3.4520 -3.5620
H -0.8300 1.2809 -4.5040
H -0.4786 -0.2263 -2.6560
C 1.1621 -1.6761 -0.6105
C -3.7802 -2.0583 4.5055
H -0.5699 -3.0563 4.7257
H -0.1510 0.8642 -0.7327
H 2.3047 0.9788 -2.4426
C 0.9173 1.1002 -0.7861
C 0.7195 3.3041 -2.1487
C -2.6709 -2.7021 5.0389
C -2.6119 -1.2209 2.7397
H -1.2364 2.3688 -2.2360
C -1.4697 -2.5786 4.3583
H -1.7184 -0.4980 1.2581
H 0.1255 -1.6820 -0.9535

Structure: Oc1ncccc1/C=N/[C@H]1CC[C@H]2CCCCC[C@@H]2C1

44
C17H24N2O
C 0.9093 -0.1314 3.8048
C -0.6233 0.9845 -6.4959
C -0.9000 -0.0559 0.3473
H -1.3594 -0.8096 2.2734
C 0.0185 0.5210 -2.8444
C 1.5806 0.8437 1.5828
H -1.5482 0.8052 0.5322
N -0.2589 1.0472 -1.7137
H -0.3907 0.5371 -7.4498
H -1.2400 2.3716 -2.2798
O -1.6488 2.8569 -3.0369
H -1.8184 2.5659 -7.3230
H 0.4933 2.3201 0.4459
H -1.0366 -0.4970 4.6266
C 1.1079 1.4350 0.2604
N -1.7559 2.7314 -5.2831
C -0.0767 -1.0152 4.5659
C -1.2949 2.2212 -4.1491
H 0.8999 -0.4297 -0.7862
C 0.5848 -2.7726 2.7718
H -1.3333 -2.5756 3.7073
C 0.1802 -2.0386 1.4840
H -0.5600 -2.6449 0.9541
H 0.5288 -3.8469 2.5881
C 0.4142 0.3593 2.4407
H -0.2370 1.2243 2.6205
H 1.6292 -2.5701 3.0104
C -0.4514 -0.6574 1.6832
C -0.2853 -2.4368 3.9810
H 1.1414 0.7439 4.4157
C 0.2671 0.4252 -0.5112
H 2.1581 1.5864 2.1375
H 0.2773 -1.1063 5.5934
H 1.8564 -0.6602 3.6804
H -0.0820 -3.1715 4.7607
H 0.4801 -0.4266 -5.3005
C -1.4216 2.1191 -6.4203
H 1.9540 1.7529 -0.3512
H 1.0456 -1.9750 0.8208
H 2.2586 0.0055 1.3913
C -0.4725 1.0671 -4.1008
H -1.4884 -0.7846 -0.2153
C -0.1458 0.4573 -5.3065
H 0.6440 -0.3758 -2.9128

Structure: Oc1ncccc1/C=N/[C@H]1CC[C@@H]2CCCCC[C@@H]2C1